Molecules in contact, calculated (isolated molecules, best geometry found, against the relaxed molecules far apart, ±0.4 kJ/mol):

pair: binding energy (kJ/mol), closest contact
N#C[C@@H](Cl)CO with Oc1ccccc1: 42.0, H···O 1.88 Å
C=CC(C)(O)O with NC=O: 54.4, H···O 1.83 Å
C/N=N/CCO with F: 47.2, O···H 1.64 Å
CC(=O)[C@@H](C)F with O: 25.8, O···H 1.93 Å
C=C=CC with Cc1ccccc1: 14.6, H···H 2.65 Å
CC(C)(C)CO with NC=O: 44.6, H···O 1.89 Å

23
N#C[C@@H](Cl)CO and Oc1ccccc1, binding energy 42.0 kJ/mol
N -0.750 0.869 -2.770
C 0.214 1.506 -2.797
C 1.440 2.296 -2.713
Cl 1.200 3.859 -3.531
C 1.829 2.522 -1.245
O 2.116 1.302 -0.626
H 2.239 1.770 -3.229
H 1.028 3.071 -0.748
H 2.728 3.134 -1.239
H 1.290 0.918 -0.296
O -0.458 0.362 0.099
C -0.764 -0.732 0.867
C -1.612 -1.731 0.406
C -1.890 -2.820 1.224
C -1.326 -2.912 2.491
C -0.478 -1.903 2.938
C -0.193 -0.810 2.131
H -0.903 0.298 -0.755
H -2.046 -1.657 -0.583
H -2.550 -3.597 0.866
H -1.544 -3.760 3.124
H -0.035 -1.966 3.922
H 0.464 -0.020 2.465

20
C=CC(C)(O)O and NC=O, binding energy 54.4 kJ/mol
C -1.433 0.228 -2.899
C -0.742 0.907 -1.987
C -0.180 0.306 -0.729
C 1.324 0.484 -0.649
O -0.714 1.039 0.394
O -0.563 -1.024 -0.655
H -1.617 -0.829 -2.775
H -1.818 0.719 -3.781
H -0.550 1.966 -2.106
H 1.586 1.538 -0.709
H 1.789 -0.051 -1.474
H 1.696 0.076 0.289
H -1.671 0.959 0.326
H -0.114 -1.429 0.110
N 0.290 -0.160 2.857
C 0.698 -1.426 2.699
O 0.667 -2.045 1.646
H -0.086 0.357 2.066
H 0.355 0.273 3.758
H 1.082 -1.887 3.618

16
C/N=N/CCO and F, binding energy 47.2 kJ/mol
C -0.239 2.641 0.221
N -0.098 1.189 0.260
N -1.122 0.596 -0.111
C -0.998 -0.869 -0.085
C 0.158 -1.429 0.714
O 1.425 -1.119 0.138
H -0.021 3.026 1.216
H 0.514 3.032 -0.461
H -1.238 2.930 -0.099
H -1.943 -1.243 0.310
H -0.937 -1.187 -1.128
H 0.085 -2.514 0.737
H 0.123 -1.059 1.741
H 1.469 -0.154 0.159
F 1.345 -2.105 -2.235
H 1.476 -1.737 -1.377